## Calculated electron affinities of radicals (gas phase, 298.15 K, machine-learned potential, ±0.5 kcal/mol)

radical: anion, electron affinity (kcal/mol)
[O]C(=O)c1ccc(C=O)o1: O=Cc1ccc(C(=O)[O-])o1, 95.3